**Calculated tautomeric equilibria (gas phase, 298.15 K, machine-learned potential, ±0.4 kcal/mol)**

tautomer A: tautomer B, ΔH (A to B) (kcal/mol), ΔG (A to B) (kcal/mol)
- CC(=O)c1ncn[nH]1: C=C(O)c1nnc[nH]1, 15.9, 16.6
- CC(=O)c1ncn[nH]1: CC(=O)c1nc[nH]n1, 4.2, 4.2
- CC(=O)c1ncn[nH]1: CC(=O)c1nnc[nH]1, 4.4, 4.2
- CC(=O)c1ncn[nH]1: CC(O)=C1N=CN=N1, 22.3, 22.9
- CC(=O)c1ncno1: C=C(O)c1ncno1, 5.8, 6.7
- CC(=O)c1nnn[nH]1: CC(=O)c1nn[nH]n1, 2.0, 2.1
- CC(=O)c1nnn[nH]1: C=C(O)c1nnn[nH]1, 10.5, 11.3
- CC(=O)c1nnn[nH]1: CC(O)=C1N=NN=N1, 20.8, 21.3
- CC(=O)c1sncc1C: C=C(O)c1sncc1C, 12.7, 13.2